**Heats of reaction (calculated, gas phase, 298.15 K, machine-learned potential, ±0.04 eV)**

reaction: type; heat of reaction (eV)
COc1cc(OC(C)=O)ccc1OC(C)=O + ClCl → COc1c(OC(C)=O)ccc(OC(C)=O)c1Cl + Cl: chlorination of the aromatic ring; -1.072
COc1cc(OC(C)=O)ccc1OC(C)=O + ClCl → COc1cc(OC(C)=O)ccc1OC(=O)CCl + Cl: chlorination of a saturated carbon; -0.999
COc1cc(OC(C)=O)ccc1OC(C)=O + O → CC(=O)O + COc1cc(O)ccc1OC(C)=O: hydrolysis of the C(=O)-O bond; -0.087
COc1cc(OC(C)=O)ccc1OC(C)=O + O → CC(=O)O + COc1cc(OC(C)=O)ccc1O: hydrolysis of the C(=O)-O bond; -0.164
COc1cc(OC(C)=O)ccc1OC(C)=O + ClCl → COc1cc(OC(C)=O)cc(Cl)c1OC(C)=O + Cl: chlorination of the aromatic ring; -1.191
COc1cc(OC(C)=O)ccc1OC(C)=O + ClCl → CC(=O)Oc1ccc(OC(C)=O)c(OCCl)c1 + Cl: chlorination of a saturated carbon; -1.300
COc1cc(OC(C)=O)ccc1OC(C)=O + O[N+](=O)[O-] → COc1cc(OC(C)=O)c([N+](=O)[O-])cc1OC(C)=O + O: nitration of the aromatic ring with nitric acid; -1.173
COc1cc(OC(C)=O)ccc1OC(C)=O + O[N+](=O)[O-] → COc1cc(OC(C)=O)cc([N+](=O)[O-])c1OC(C)=O + O: nitration of the aromatic ring with nitric acid; -1.086
COc1cc(S)ccc1OC(C)=O + ClCl → COc1cc(S)ccc1OC(=O)CCl + Cl: chlorination of a saturated carbon; -0.998
COc1cc(S)ccc1OC(C)=O + ClCl → COc1cc(S)cc(Cl)c1OC(C)=O + Cl: chlorination of the aromatic ring; -1.202
COc1cc(S)ccc1OC(C)=O + O[N+](=O)[O-] → COc1c(OC(C)=O)ccc(S)c1[N+](=O)[O-] + O: nitration of the aromatic ring with nitric acid; -0.963
COc1cc(S)ccc1OC(C)=O + O → CC(=O)O + COc1cc(S)ccc1O: hydrolysis of the C(=O)-O bond; -0.172
COc1cc(S)ccc1OC(C)=O + ClCl → COc1c(OC(C)=O)ccc(S)c1Cl + Cl: chlorination of the aromatic ring; -1.113
COc1cc(S)ccc1OC(C)=O + O[N+](=O)[O-] → COc1cc(S)c([N+](=O)[O-])cc1OC(C)=O + O: nitration of the aromatic ring with nitric acid; -1.214
COc1cc(S)ccc1OC(C)=O + C → CC + COc1cc(S)ccc1OC=O: exchange of groups with methane; 0.448
COc1cc(S)ccc1OC(C)=O + ClCl → CC(=O)Oc1ccc(S)cc1OCCl + Cl: chlorination of a saturated carbon; -1.295
COc1cc(SC)ccc1Cl + O[N+](=O)[O-] → COc1c(Cl)ccc(SC)c1[N+](=O)[O-] + O: nitration of the aromatic ring with nitric acid; -0.966
COc1cc(SC)ccc1Cl + ClCl → COc1cc(SC)c(Cl)cc1Cl + Cl: chlorination of the aromatic ring; -1.206
COc1cc(SC)ccc1Cl + ClCl → COc1cc(SCCl)ccc1Cl + Cl: chlorination of a saturated carbon; -1.201
COc1cc(SC)ccc1Cl + OO → COc1cc(S(C)=O)ccc1Cl + O: oxidation of the sulfur atom with hydrogen peroxide; -2.265
COc1cc(SC)ccc1Cl + ClCl → COc1cc(SC)cc(Cl)c1Cl + Cl: chlorination of the aromatic ring; -1.228
COc1cc(SC)ccc1Cl + O[N+](=O)[O-] → COc1cc(SC)cc([N+](=O)[O-])c1Cl + O: nitration of the aromatic ring with nitric acid; -1.060
COc1cc(SC)ccc1Cl + ClCl → CSc1ccc(Cl)c(OCCl)c1 + Cl: chlorination of a saturated carbon; -1.325
COc1ccc(C(C)C)cc1-c1ccccc1 + C → CCC + COc1ccc(C)cc1-c1ccccc1: exchange of groups with methane; 0.177
COc1ccc(C(C)C)cc1-c1ccccc1 + C → CC + CCc1ccc(OC)c(-c2ccccc2)c1: exchange of groups with methane; 0.173
COc1ccc(C(C)C)cc1-c1ccccc1 + ClCl → CC(C)c1ccc(OCCl)c(-c2ccccc2)c1 + Cl: chlorination of a saturated carbon; -1.337
COc1ccc(C(C)C)cc1-c1ccccc1 + ClCl → COc1ccc(C(C)C)cc1-c1ccc(Cl)cc1 + Cl: chlorination of the aromatic ring; -1.290
COc1ccc(C(C)C)cc1-c1ccccc1 + ClCl → COc1ccc(C(C)CCl)cc1-c1ccccc1 + Cl: chlorination of a saturated carbon; -1.262
COc1ccc(C(C)C)cc1-c1ccccc1 + ClCl → COc1ccc(C(C)C)c(Cl)c1-c1ccccc1 + Cl: chlorination of the aromatic ring; -1.191
COc1ccc(C(C)C)cc1-c1ccccc1 + O[N+](=O)[O-] → COc1ccc(C(C)C)cc1-c1cccc([N+](=O)[O-])c1 + O: nitration of the aromatic ring with nitric acid; -1.364
COc1ccc(C(C)C)cc1-c1ccccc1 + O[N+](=O)[O-] → COc1c(-c2ccccc2)cc(C(C)C)cc1[N+](=O)[O-] + O: nitration of the aromatic ring with nitric acid; -1.122
COc1ccc(C(C)C)cc1NC(C)=O + O[N+](=O)[O-] → COc1c(NC(C)=O)cc(C(C)C)cc1[N+](=O)[O-] + O: nitration of the aromatic ring with nitric acid; -1.043
COc1ccc(C(C)C)cc1NC(C)=O + ClCl → COc1ccc(C(C)C)c(Cl)c1NC(C)=O + Cl: chlorination of the aromatic ring; -1.021
COc1ccc(C(C)C)cc1NC(C)=O + ClCl → COc1c(Cl)cc(C(C)C)cc1NC(C)=O + Cl: chlorination of the aromatic ring; -1.149
COc1ccc(C(C)C)cc1NC(C)=O + C → CC + CCc1ccc(OC)c(NC(C)=O)c1: exchange of groups with methane; 0.178
COc1ccc(C(C)C)cc1NC(C)=O + O[N+](=O)[O-] → COc1ccc(C(C)C)c([N+](=O)[O-])c1NC(C)=O + O: nitration of the aromatic ring with nitric acid; -0.974
COc1ccc(C(C)C)cc1NC(C)=O + O → CC(=O)O + COc1ccc(C(C)C)cc1N: hydrolysis of the C(=O)-N bond; 0.126
COc1ccc(C(C)C)cc1NC(C)=O + C → CC + COc1ccc(C(C)C)cc1NC=O: exchange of groups with methane; 0.373
COc1ccc(C(C)C)cc1NC(C)=O + ClCl → COc1ccc(C(C)CCl)cc1NC(C)=O + Cl: chlorination of a saturated carbon; -1.244
COc1ccc(C)cc1Cc1ccccc1 + O[N+](=O)[O-] → COc1cc([N+](=O)[O-])c(C)cc1Cc1ccccc1 + O: nitration of the aromatic ring with nitric acid; -1.303
COc1ccc(C)cc1Cc1ccccc1 + O[N+](=O)[O-] → COc1c(Cc2ccccc2)cc(C)cc1[N+](=O)[O-] + O: nitration of the aromatic ring with nitric acid; -1.079
COc1ccc(C)cc1Cc1ccccc1 + C → COc1ccc(C)cc1C + Cc1ccccc1: exchange of groups with methane; 0.111
COc1ccc(C)cc1Cc1ccccc1 + ClCl → COc1c(Cl)cc(C)cc1Cc1ccccc1 + Cl: chlorination of the aromatic ring; -1.183
COc1ccc(C)cc1Cc1ccccc1 + ClCl → COc1ccc(C)cc1C(Cl)c1ccccc1 + Cl: chlorination of a saturated carbon; -1.229
COc1ccc(C)cc1Cc1ccccc1 + ClCl → COc1ccc(C)cc1Cc1cccc(Cl)c1 + Cl: chlorination of the aromatic ring; -1.304
COc1ccc(C)cc1Cc1ccccc1 + ClCl → COc1ccc(CCl)cc1Cc1ccccc1 + Cl: chlorination of a saturated carbon; -1.191
COc1ccc(N)c(N(C)C)c1 + O[N+](=O)[O-] → COc1cc(N(C)C)c(N)cc1[N+](=O)[O-] + O: nitration of the aromatic ring with nitric acid; -1.125
COc1ccc(N)c(N(C)C)c1 + ClCl → COc1cc(Cl)c(N)c(N(C)C)c1 + Cl: chlorination of the aromatic ring; -1.337
COc1ccc(N)c(N(C)C)c1 + ClCl → CN(C)c1cc(OCCl)ccc1N + Cl: chlorination of a saturated carbon; -1.337
COc1ccc(N)c(N(C)C)c1 + O[N+](=O)[O-] → COc1cc(N(C)C)c(N)c([N+](=O)[O-])c1 + O: nitration of the aromatic ring with nitric acid; -1.439
COc1ccc(N)c(N(C)C)c1 + ClCl → COc1ccc(N)c(N(C)CCl)c1 + Cl: chlorination of a saturated carbon; -1.448
COc1ccc(N)c(N(C)C)c1 + ClCl → COc1cc(N(C)C)c(N)cc1Cl + Cl: chlorination of the aromatic ring; -1.196
COc1ccc(S)cc1OC(C)=O + ClCl → CC(=O)Oc1cc(S)ccc1OCCl + Cl: chlorination of a saturated carbon; -1.293
COc1ccc(S)cc1OC(C)=O + O[N+](=O)[O-] → COc1cc([N+](=O)[O-])c(S)cc1OC(C)=O + O: nitration of the aromatic ring with nitric acid; -1.195
COc1ccc(S)cc1OC(C)=O + ClCl → COc1ccc(S)cc1OC(=O)CCl + Cl: chlorination of a saturated carbon; -0.992
COc1ccc(S)cc1OC(C)=O + ClCl → COc1cc(Cl)c(S)cc1OC(C)=O + Cl: chlorination of the aromatic ring; -1.252
COc1ccc(S)cc1OC(C)=O + C → CC + COc1ccc(S)cc1OC=O: exchange of groups with methane; 0.452
COc1ccc(S)cc1OC(C)=O + O[N+](=O)[O-] → COc1c(OC(C)=O)cc(S)cc1[N+](=O)[O-] + O: nitration of the aromatic ring with nitric acid; -0.991
COc1ccc(S)cc1OC(C)=O + ClCl → COc1ccc(S)c(Cl)c1OC(C)=O + Cl: chlorination of the aromatic ring; -1.196
COc1ccc(S)cc1OC(C)=O + O → CC(=O)O + COc1ccc(S)cc1O: hydrolysis of the C(=O)-O bond; -0.181
COc1ccc(SC)cc1SC + O[N+](=O)[O-] → COc1ccc(SC)c([N+](=O)[O-])c1SC + O: nitration of the aromatic ring with nitric acid; -1.084
COc1ccc(SC)cc1SC + ClCl → COc1ccc(SCCl)cc1SC + Cl: chlorination of a saturated carbon; -1.203
COc1ccc(SC)cc1SC + ClCl → CSc1ccc(OCCl)c(SC)c1 + Cl: chlorination of a saturated carbon; -1.331
COc1ccc(SC)cc1SC + O[N+](=O)[O-] → COc1c(SC)cc(SC)cc1[N+](=O)[O-] + O: nitration of the aromatic ring with nitric acid; -1.078
COc1ccc(SC)cc1SC + OO → COc1ccc(S(C)=O)cc1SC + O: oxidation of the sulfur atom with hydrogen peroxide; -2.248
COc1ccc(SC)cc1SC + ClCl → COc1ccc(SC)c(Cl)c1SC + Cl: chlorination of the aromatic ring; -1.137
COc1ccc(SC)cc1SC + OO → COc1ccc(SC)cc1S(C)=O + O: oxidation of the sulfur atom with hydrogen peroxide; -2.304
COc1ccc(SC)cc1SC + ClCl → COc1cc(Cl)c(SC)cc1SC + Cl: chlorination of the aromatic ring; -1.243
COc1ccc([N+](=O)[O-])c(N(C)C)c1 + ClCl → COc1ccc([N+](=O)[O-])c(N(C)CCl)c1 + Cl: chlorination of a saturated carbon; -1.447
COc1ccc([N+](=O)[O-])c(N(C)C)c1 + ClCl → CN(C)c1cc(OCCl)ccc1[N+](=O)[O-] + Cl: chlorination of a saturated carbon; -1.216
COc1ccc([N+](=O)[O-])c(N(C)C)c1 + ClCl → COc1cc(Cl)c([N+](=O)[O-])c(N(C)C)c1 + Cl: chlorination of the aromatic ring; -1.070
COc1ccc([N+](=O)[O-])c(N(C)C)c1 + ClCl → COc1ccc([N+](=O)[O-])c(N(C)C)c1Cl + Cl: chlorination of the aromatic ring; -1.052
COc1ccc([N+](=O)[O-])c(N(C)C)c1 + O[N+](=O)[O-] → COc1cc(N(C)C)c([N+](=O)[O-])c([N+](=O)[O-])c1 + O: nitration of the aromatic ring with nitric acid; -0.943
COc1ccc([N+](=O)[O-])c(N(C)C)c1 + 3 [H][H] → COc1ccc(N)c(N(C)C)c1 + 2 O: reduction of the nitro group with hydrogen; -4.872
COc1ccc([N+](=O)[O-])c(N(C)C)c1 + O[N+](=O)[O-] → COc1cc(N(C)C)c([N+](=O)[O-])cc1[N+](=O)[O-] + O: nitration of the aromatic ring with nitric acid; -1.040
CS(=O)(=O)c1cc(Cl)ccc1C=O + OO → CS(=O)(=O)c1cc(Cl)ccc1C(=O)O + O: oxidation of the C(=O)-H group with hydrogen peroxide; -3.744
CS(=O)(=O)c1cc(Cl)ccc1C=O + ClCl → O=Cc1ccc(Cl)cc1S(=O)(=O)CCl + Cl: chlorination of a saturated carbon; -0.985
CS(=O)(=O)c1cc(Cl)ccc1C=O + O → CS(=O)(=O)c1cc(Cl)ccc1C(O)O: hydration of the carbonyl group; -0.378
CS(=O)(=O)c1cc(Cl)ccc1C=O + NO → CS(=O)(=O)c1cc(Cl)ccc1C=NO + O: oxime formation; -0.633
CS(=O)(=O)c1cc(Cl)ccc1C=O + ClCl → CS(=O)(=O)c1cc(Cl)cc(Cl)c1C=O + Cl: chlorination of the aromatic ring; -1.093
CS(=O)(=O)c1cc(Cl)ccc1C=O + O[N+](=O)[O-] → CS(=O)(=O)c1cc(Cl)cc([N+](=O)[O-])c1C=O + O: nitration of the aromatic ring with nitric acid; -1.012
CS(=O)(=O)c1cc(Cl)ccc1C=O + C#N → CS(=O)(=O)c1cc(Cl)ccc1C(O)C#N: addition of hydrogen cyanide to the carbonyl group; -0.597
CS(=O)(=O)c1cc(Cl)ccc1C=O + C → C=O + Cc1ccc(Cl)cc1S(C)(=O)=O: exchange of groups with methane; 0.381
CS(=O)(=O)c1cc([N+](=O)[O-])ccc1C(=O)O + CO → COC(=O)c1ccc([N+](=O)[O-])cc1S(C)(=O)=O + O: esterification with methanol; -0.271
CS(=O)(=O)c1cc([N+](=O)[O-])ccc1C(=O)O + C → Cc1ccc([N+](=O)[O-])cc1S(C)(=O)=O + O=CO: exchange of groups with methane; 0.185
CS(=O)(=O)c1cc([N+](=O)[O-])ccc1C(=O)O + CN → CNC(=O)c1ccc([N+](=O)[O-])cc1S(C)(=O)=O + O: condensation of the acid with methylamine; -0.435
CS(=O)(=O)c1cc([N+](=O)[O-])ccc1C(=O)O + ClCl → CS(=O)(=O)c1cc([N+](=O)[O-])cc(Cl)c1C(=O)O + Cl: chlorination of the aromatic ring; -1.108
CS(=O)(=O)c1cc([N+](=O)[O-])ccc1C(=O)O + ClCl → CS(=O)(=O)c1c(C(=O)O)ccc([N+](=O)[O-])c1Cl + Cl: chlorination of the aromatic ring; -0.661
CS(=O)(=O)c1cc([N+](=O)[O-])ccc1C(=O)O + O[N+](=O)[O-] → CS(=O)(=O)c1cc([N+](=O)[O-])c([N+](=O)[O-])cc1C(=O)O + O: nitration of the aromatic ring with nitric acid; -0.723
CS(=O)(=O)c1cc([N+](=O)[O-])ccc1C(=O)O → CS(=O)(=O)c1cccc([N+](=O)[O-])c1 + O=C=O: loss of carbon dioxide; -0.445
CS(=O)(=O)c1cc([N+](=O)[O-])ccc1C(=O)O + 3 [H][H] → CS(=O)(=O)c1cc(N)ccc1C(=O)O + 2 O: reduction of the nitro group with hydrogen; -4.968